**Calculated conformers of CS[C@@H]1CC[C@H](C)NC1 (gas phase, atoms numbered as in the SMILES, hydrogens last, machine-learned potential, ±0.1 kcal/mol)**

conformer: shape | relative energy (kcal/mol)
1: C1-S2-C3-C4 -168°; S2 on C3 axial; C7 on C6 equatorial | 0.00
2: C1-S2-C3-C4 -78°; S2 on C3 axial; C7 on C6 equatorial | 0.78
3: C1-S2-C3-C4 -175°; S2 on C3 axial; C7 on C6 equatorial | 1.75
4: C1-S2-C3-C4 91°; S2 on C3 axial; C7 on C6 equatorial | 3.26
5: C1-S2-C3-C4 95°; S2 on C3 axial; C7 on C6 equatorial | 4.39